**Bond dissociation enthalpies (computed, isolated molecules, 298.15 K, machine-learned potential, ±0.5 kcal/mol)**

**OCc1ccc2cc(Cl)oc2c1**

| bond | radicals formed | bond dissociation enthalpy (kcal/mol) |
| --- | --- | --- |
| C-O | [OH] + [CH2]c1ccc2cc(Cl)oc2c1 | 80.6 |
| C-C | [CH2]O + Clc1cc2cc[c]cc2o1 | 99.6 |
| C-Cl | OCc1ccc2c[c]oc2c1 + [Cl] | 101.3 |
| O-H | [O]Cc1ccc2cc(Cl)oc2c1 + [H] | 104.9 |
| C-H | O[CH]c1ccc2cc(Cl)oc2c1 + [H] | 82.4 |
| C-H | OCc1[c]cc2cc(Cl)oc2c1 + [H] | 113.6 |
| C-H | OCc1c[c]c2cc(Cl)oc2c1 + [H] | 113.6 |
| C-H | OCc1ccc2[c]c(Cl)oc2c1 + [H] | 121.4 |
| C-H | OCc1[c]c2oc(Cl)cc2cc1 + [H] | 115.4 |

**OCc1ccc2cc(F)oc2c1**

| bond | radicals formed | bond dissociation enthalpy (kcal/mol) |
| --- | --- | --- |
| C-O | [OH] + [CH2]c1ccc2cc(F)oc2c1 | 80.7 |
| C-C | [CH2]O + Fc1cc2cc[c]cc2o1 | 99.6 |
| C-F | OCc1ccc2c[c]oc2c1 + [F] | 131.3 |
| O-H | [O]Cc1ccc2cc(F)oc2c1 + [H] | 104.9 |
| C-H | O[CH]c1ccc2cc(F)oc2c1 + [H] | 82.7 |
| C-H | OCc1[c]cc2cc(F)oc2c1 + [H] | 113.6 |
| C-H | OCc1c[c]c2cc(F)oc2c1 + [H] | 113.6 |
| C-H | OCc1ccc2[c]c(F)oc2c1 + [H] | 122.1 |
| C-H | OCc1[c]c2oc(F)cc2cc1 + [H] | 115.3 |

**OCc1ccc2cc(S)oc2c1**

| bond | radicals formed | bond dissociation enthalpy (kcal/mol) |
| --- | --- | --- |
| C-O | [OH] + [CH2]c1ccc2cc(S)oc2c1 | 80.5 |
| C-C | [CH2]O + Sc1cc2cc[c]cc2o1 | 99.5 |
| C-S | OCc1ccc2c[c]oc2c1 + [SH] | 94.6 |
| O-H | [O]Cc1ccc2cc(S)oc2c1 + [H] | 105.0 |
| C-H | O[CH]c1ccc2cc(S)oc2c1 + [H] | 82.3 |
| C-H | OCc1[c]cc2cc(S)oc2c1 + [H] | 113.7 |
| C-H | OCc1c[c]c2cc(S)oc2c1 + [H] | 113.5 |
| C-H | OCc1ccc2[c]c(S)oc2c1 + [H] | 120.6 |
| S-H | OCc1ccc2cc([S])oc2c1 + [H] | 73.2 |
| C-H | OCc1[c]c2oc(S)cc2cc1 + [H] | 115.2 |

**OCc1ccc2ccoc2c1**

| bond | radicals formed | bond dissociation enthalpy (kcal/mol) |
| --- | --- | --- |
| C-O | [OH] + [CH2]c1ccc2ccoc2c1 | 80.7 |
| C-C | [CH2]O + [c]1ccc2ccoc2c1 | 99.5 |
| O-H | [O]Cc1ccc2ccoc2c1 + [H] | 104.9 |
| C-H | O[CH]c1ccc2ccoc2c1 + [H] | 82.7 |
| C-H | OCc1[c]cc2ccoc2c1 + [H] | 113.8 |
| C-H | OCc1c[c]c2ccoc2c1 + [H] | 113.3 |
| C-H | OCc1ccc2[c]coc2c1 + [H] | 120.2 |
| C-H | OCc1ccc2c[c]oc2c1 + [H] | 119.6 |
| C-H | OCc1[c]c2occc2cc1 + [H] | 115.1 |